Enthalpies of homolysis of CC(C)c1nnc[nH]1 (calculated, isolated molecules, 298.15 K, from a machine-learned potential, ±0.02 eV)

bond,radicals formed,enthalpy of homolysis (eV)
C-H,CC(C)c1nn[c][nH]1 + [H],5.116
C-C,C[CH]C + [c]1nnc[nH]1,4.762
C-H,[CH2]C(C)c1nnc[nH]1 + [H],4.403
N-H,CC(C)C1=NN=C[N]1 + [H],4.334
C-H,C[C](C)c1nnc[nH]1 + [H],3.759
C-C,[CH3] + C[CH]c1nnc[nH]1,3.382